Computed reaction energies (isolated molecules, 298.15 K, ±3 kJ/mol)

reaction: type; ΔH (kJ/mol)
- COC(=O)c1cc(C(=O)O)on1 + nitric acid, O[N+](=O)[O-] → COC(=O)c1noc(C(=O)O)c1[N+](=O)[O-] + water, O: nitration of the aromatic ring with nitric acid; -60.8
- COC(=O)c1cc(C(=O)O)on1 + water, O → methanol, CO + O=C(O)c1cc(C(=O)O)on1: hydrolysis of the C(=O)-O bond; 23.1